Computed bond strengths (gas phase, 298.15 K, ±1.9 kJ/mol)

C=CC=CC=C:

bond: radicals formed, bond dissociation enthalpy (kJ/mol)
- C-H: C=[C]C=CC=C + [H] (hydrogen atom), 402.4
- C-H: C=C[C]=CC=C + [H] (hydrogen atom), 433.7
- C-H: [CH]=CC=CC=C + [H] (hydrogen atom), 467.9
- C-C: [CH]=C (vinyl radical) + [CH]=CC=C, 491.5

NNc1ccnnc1:

- N-N: [NH2] (amino radical) + [NH]c1ccnnc1, 246.4
- N-H: N[N]c1ccnnc1 + [H] (hydrogen atom), 324.3
- N-H: [NH]Nc1ccnnc1 + [H] (hydrogen atom), 339.8
- C-N: [NH]N + [c]1ccnnc1, 355.9
- C-H: NNc1[c]nncc1 + [H] (hydrogen atom), 447.9
- C-H: NNc1c[c]nnc1 + [H] (hydrogen atom), 453.9
- C-H: NNc1[c]cnnc1 + [H] (hydrogen atom), 467.8

CCN1CCC(O)C1:

- C-N: [CH2]C (ethyl radical) + OC1CC[N]C1, 331.2
- C-C: [CH3] (methyl radical) + [CH2]N1CCC(O)C1, 349.1
- C-H: CCN1[CH]C(O)CC1 + [H] (hydrogen atom), 377.1
- C-H: CCN1[CH]CC(O)C1 + [H] (hydrogen atom), 382.2
- C-H: C[CH]N1CCC(O)C1 + [H] (hydrogen atom), 387.2
- C-O: CCN1C[CH]CC1 + [OH] (hydroxyl radical), 397.6
- C-H: CCN1CC[C](O)C1 + [H] (hydrogen atom), 403.4
- C-H: CCN1C[CH]C(O)C1 + [H] (hydrogen atom), 411.8
- C-H: [CH2]CN1CCC(O)C1 + [H] (hydrogen atom), 425.2
- O-H: CCN1CCC([O])C1 + [H] (hydrogen atom), 445.4